# Calculated geometry (isolated molecules, Å, at the energy minimum)

30
C9H18O2S
C -0.045 -1.935 -0.388
C 1.164 0.057 -1.460
H -0.593 -0.799 2.724
H -1.183 1.257 3.398
C -0.682 -2.132 0.981
O -2.621 0.414 1.135
H 1.993 -0.325 -3.423
H 0.971 -1.265 2.066
H -0.261 2.568 2.587
H 0.238 -0.458 -3.340
H -2.033 2.680 2.742
H 2.080 -0.214 -0.920
H 1.180 2.132 -0.766
H 0.836 0.839 0.994
H -0.939 -0.110 -1.120
C -0.019 -0.411 -0.608
C -0.022 0.185 0.830
C 1.165 -0.667 -2.803
H 1.253 -1.746 -2.689
H -0.492 -3.116 1.407
H 0.259 1.862 -2.230
C -0.056 -1.008 1.800
C 1.160 1.563 -1.694
H -0.570 -2.456 -1.186
C -1.190 2.006 2.612
S -1.448 1.238 1.038
O -1.397 2.276 0.048
H -1.759 -1.980 0.923
H 2.027 1.853 -2.288
H 0.984 -2.309 -0.368
SMILES: CC(C)[C@H]1CCC[C@@H]1S(C)(=O)=O

19
C7H11N
C 0.209 0.631 -0.765
H 2.279 -0.345 1.527
C -0.499 1.707 -1.451
H 0.958 2.097 0.648
H -2.274 -0.564 -1.429
C 1.281 0.056 1.364
H 0.954 0.494 2.306
H 2.227 1.263 -0.226
C -1.615 -1.162 -0.801
H 0.795 -1.776 0.301
H -2.234 -1.805 -0.177
H 0.696 0.019 -1.529
H -1.013 -1.801 -1.450
C 0.290 -1.027 0.917
N -1.082 2.557 -1.978
H -0.177 -1.547 1.751
C -0.720 -0.283 0.049
C 1.259 1.130 0.250
H -1.334 0.356 0.692
SMILES: C[C@H]1CCC[C@@H]1C#N

21
C7H11F3
C 0.283 1.397 0.316
H -1.247 -1.626 -1.780
C 1.106 -0.268 -1.297
F -1.906 0.110 1.742
H 0.948 -0.607 -2.320
H -0.740 1.766 0.295
H 0.864 2.092 0.918
C 0.840 1.238 -1.119
H 0.518 -1.958 -0.055
C -1.253 -1.051 -0.854
H 1.746 1.822 -1.267
F -0.668 -1.507 2.442
H 0.112 1.591 -1.847
C 0.166 -0.957 -0.304
H -1.928 -1.542 -0.156
C 0.319 -0.020 0.905
F -0.295 0.510 3.108
H 2.141 -0.494 -1.032
H 1.304 -0.205 1.341
C -0.644 -0.227 2.041
H -1.664 -0.066 -1.076
SMILES: C[C@H]1CCC[C@H]1C(F)(F)F